**Calculated bond dissociation enthalpy by substituent (gas phase, 298.15 K, ±0.5 kcal/mol)**

| substituent | molecule | product | bond dissociation enthalpy (kcal/mol) |
| --- | --- | --- | --- |
| nitro | NCC(=O)c1cccc([N+](=O)[O-])c1 | N[CH]C(=O)c1cccc([N+](=O)[O-])c1 + [H] | 74.3 |
| cyano | N#Cc1cccc(C(=O)CN)c1 | N#Cc1cccc(C(=O)[CH]N)c1 + [H] | 74.4 |
| formyl | NCC(=O)c1cccc(C=O)c1 | N[CH]C(=O)c1cccc(C=O)c1 + [H] | 74.7 |
| trifluoromethyl | NCC(=O)c1cccc(C(F)(F)F)c1 | N[CH]C(=O)c1cccc(C(F)(F)F)c1 + [H] | 74.8 |
| carboxy | NCC(=O)c1cccc(C(=O)O)c1 | N[CH]C(=O)c1cccc(C(=O)O)c1 + [H] | 74.8 |
| chloro | NCC(=O)c1cccc(Cl)c1 | N[CH]C(=O)c1cccc(Cl)c1 + [H] | 75.1 |
| acetoxy | CC(=O)Oc1cccc(C(=O)CN)c1 | CC(=O)Oc1cccc(C(=O)[CH]N)c1 + [H] | 75.3 |
| fluoro | NCC(=O)c1cccc(F)c1 | N[CH]C(=O)c1cccc(F)c1 + [H] | 75.3 |
| methoxycarbonyl | COC(=O)c1cccc(C(=O)CN)c1 | COC(=O)c1cccc(C(=O)[CH]N)c1 + [H] | 75.4 |
| acetamido | CC(=O)Nc1cccc(C(=O)CN)c1 | CC(=O)Nc1cccc(C(=O)[CH]N)c1 + [H] | 75.4 |
| methylthio | CSc1cccc(C(=O)CN)c1 | CSc1cccc(C(=O)[CH]N)c1 + [H] | 75.5 |
| phenyl | NCC(=O)c1cccc(-c2ccccc2)c1 | N[CH]C(=O)c1cccc(-c2ccccc2)c1 + [H] | 75.6 |
| methoxy | COc1cccc(C(=O)CN)c1 | COc1cccc(C(=O)[CH]N)c1 + [H] | 75.7 |
| amino | NCC(=O)c1cccc(N)c1 | N[CH]C(=O)c1cccc(N)c1 + [H] | 75.9 |
| methyl | Cc1cccc(C(=O)CN)c1 | Cc1cccc(C(=O)[CH]N)c1 + [H] | 75.9 |
| aminomethyl | NCC(=O)c1cccc(CN)c1 | N[CH]C(=O)c1cccc(CN)c1 + [H] | 75.9 |
| ethyl | CCc1cccc(C(=O)CN)c1 | CCc1cccc(C(=O)[CH]N)c1 + [H] | 76.0 |
| isopropyl | CC(C)c1cccc(C(=O)CN)c1 | CC(C)c1cccc(C(=O)[CH]N)c1 + [H] | 76.0 |
| tert-butyl | CC(C)(C)c1cccc(C(=O)CN)c1 | CC(C)(C)c1cccc(C(=O)[CH]N)c1 + [H] | 76.1 |
| hydroxy | NCC(=O)c1cccc(O)c1 | N[CH]C(=O)c1cccc(O)c1 + [H] | 76.4 |

| substituent | molecule | product | bond dissociation enthalpy (kcal/mol) |
| --- | --- | --- | --- |
| chloro | CC(C)OC(=O)CCl | CC(C)[O] + O=[C]CCl | 100.0 |
| isopropenyl | C=C(C)CC(=O)OC(C)C | C=C(C)C[C]=O + CC(C)[O] | 100.8 |
| cyclopropyl | CC(C)OC(=O)CC1CC1 | CC(C)[O] + O=[C]CC1CC1 | 101.0 |
| methylthio | CSCC(=O)OC(C)C | CSC[C]=O + CC(C)[O] | 101.2 |
| methyl | CCC(=O)OC(C)C | CC[C]=O + CC(C)[O] | 101.3 |
| ethyl | CCCC(=O)OC(C)C | CCC[C]=O + CC(C)[O] | 101.4 |
| allyl | C=CCCC(=O)OC(C)C | C=CCC[C]=O + CC(C)[O] | 101.5 |
| propargyl | C#CCCC(=O)OC(C)C | C#CCC[C]=O + CC(C)[O] | 101.7 |
| trifluoromethoxy | CC(C)OC(=O)COC(F)(F)F | CC(C)[O] + O=[C]COC(F)(F)F | 101.8 |
| 4-chlorophenyl | CC(C)OC(=O)Cc1ccc(Cl)cc1 | CC(C)[O] + O=[C]Cc1ccc(Cl)cc1 | 101.8 |
| benzyl | CC(C)OC(=O)CCc1ccccc1 | CC(C)[O] + O=[C]CCc1ccccc1 | 101.9 |
| aminomethyl | CC(C)OC(=O)CCN | CC(C)[O] + NCC[C]=O | 102.0 |
| fluoromethyl | CC(C)OC(=O)CCF | CC(C)[O] + O=[C]CCF | 102.2 |
| 2-oxopropyl | CC(=O)CCC(=O)OC(C)C | CC(=O)CC[C]=O + CC(C)[O] | 102.5 |
| cyanomethyl | CC(C)OC(=O)CCC#N | CC(C)[O] + N#CCC[C]=O | 102.7 |
| cyano | CC(C)OC(=O)CC#N | CC(C)[O] + N#CC[C]=O | 102.8 |
| carboxy | CC(C)OC(=O)CC(=O)O | CC(C)[O] + O=[C]CC(=O)O | 102.8 |
| carbamoyl | CC(C)OC(=O)CC(N)=O | CC(C)[O] + NC(=O)C[C]=O | 103.0 |
| acetamido | CC(=O)NCC(=O)OC(C)C | CC(=O)NC[C]=O + CC(C)[O] | 103.3 |
| methylsulfonyl | CC(C)OC(=O)CS(C)(=O)=O | CC(C)[O] + CS(=O)(=O)C[C]=O | 104.0 |

| substituent | molecule | product | bond dissociation enthalpy (kcal/mol) |
| --- | --- | --- | --- |
| 4-cyanophenyl | CC(C)c1ccc(-c2ccc(C#N)cc2)o1 | CC(C)c1c[c]c(-c2ccc(C#N)cc2)o1 + [H] | 119.4 |
| dihydroxyboryl | CC(C)c1ccc(B(O)O)o1 | CC(C)c1c[c]c(B(O)O)o1 + [H] | 119.6 |
| H | CC(C)c1ccco1 | CC(C)c1c[c]co1 + [H] | 119.7 |
| fluoromethyl | CC(C)c1ccc(CF)o1 | CC(C)c1c[c]c(CF)o1 + [H] | 119.7 |
| methylthio | CSc1ccc(C(C)C)o1 | CSc1[c]cc(C(C)C)o1 + [H] | 119.9 |
| benzyl | CC(C)c1ccc(Cc2ccccc2)o1 | CC(C)c1c[c]c(Cc2ccccc2)o1 + [H] | 119.9 |
| amino | CC(C)c1ccc(N)o1 | CC(C)c1c[c]c(N)o1 + [H] | 120.0 |
| mercapto | CC(C)c1ccc(S)o1 | CC(C)c1c[c]c(S)o1 + [H] | 120.1 |
| dimethylamino | CC(C)c1ccc(N(C)C)o1 | CC(C)c1c[c]c(N(C)C)o1 + [H] | 120.1 |
| bromo | CC(C)c1ccc(Br)o1 | CC(C)c1c[c]c(Br)o1 + [H] | 120.6 |
| carbamoyl | CC(C)c1ccc(C(N)=O)o1 | CC(C)c1c[c]c(C(N)=O)o1 + [H] | 120.8 |
| acetoxy | CC(=O)Oc1ccc(C(C)C)o1 | CC(=O)Oc1[c]cc(C(C)C)o1 + [H] | 120.9 |
| nitro | CC(C)c1ccc([N+](=O)[O-])o1 | CC(C)c1c[c]c([N+](=O)[O-])o1 + [H] | 121.6 |